**Bonds broken and formed (computed, gas phase, 298.15 K, bond dissociation enthalpies in kcal/mol, from a machine-learned potential, ±0.6 kcal/mol)**

CCc1nc(C#N)co1 + hydrogen fluoride, F -> CCc1nc(F)co1 + hydrogen cyanide, C#N: ΔH 18.4 kcal/mol
  broken: C-C in CCc1nc(C#N)co1 137.5, F-H in hydrogen fluoride, F 136.3
  formed: C-F in CCc1nc(F)co1 129.1, C-H in hydrogen cyanide, C#N 126.3

O=S(=O)(CCO)NCc1ccccc1 + hydrogen fluoride, F -> O=S(=O)(CF)NCc1ccccc1 + methanol, CO: ΔH 22.9 kcal/mol
  broken: C-C in O=S(=O)(CCO)NCc1ccccc1 91.8, F-H in hydrogen fluoride, F 136.3
  formed: C-F in O=S(=O)(CF)NCc1ccccc1 109.2, C-H in methanol, CO 96.0

N#CC(O)(CCO)Cc1cccs1 + hydrogen chloride, Cl -> N#CC(O)(CCl)Cc1cccs1 + methanol, CO: ΔH 13.3 kcal/mol
  broken: C-C in N#CC(O)(CCO)Cc1cccs1 91.9, Cl-H in hydrogen chloride, Cl 103.0
  formed: C-Cl in N#CC(O)(CCl)Cc1cccs1 85.6, C-H in methanol, CO 96.0

CN(C=Cc1ccc(C(F)(F)F)cc1)CF + hydrogen chloride, Cl -> CN(C=Cc1ccc(C(F)(F)F)c(Cl)c1)CF + hydrogen, [H][H]: ΔH 17.5 kcal/mol
  broken: C-H in CN(C=Cc1ccc(C(F)(F)F)cc1)CF 113.9, Cl-H in hydrogen chloride, Cl 103.0
  formed: C-Cl in CN(C=Cc1ccc(C(F)(F)F)c(Cl)c1)CF 95.3, H-H in hydrogen, [H][H] 104.1